Computed isomers of C16H28O2S (gas phase, 298.15 K, from a machine-learned potential, ±1.2 kJ/mol):

| isomer | ΔH relative to the lowest isomer listed (kJ/mol) |
| --- | --- |
| C1CCC(O[C@H]2C[C@@H]3OCCC[C@@H]3CCCS2)CC1 | 8 |
| C1CCC(O[C@H]2C[C@H]3OCCC[C@H]3CCCS2)CC1 | 0 |
| C1CCC(O[C@H]2C[C@H]3OCCC[C@@H]3CCCS2)CC1 | 13 |
| C1CCC(O[C@H]2C[C@@H]3OCCC[C@H]3CCCS2)CC1 | 24 |